Proton affinities of C=CC(O)=CC(=O)CCC, calculated (gas phase, 298.15 K, ±0.02 eV)

ion formed: atom | proton affinity (eV)
C=CC(O)=CC(=[OH+])CCC: O | 9.043